Bonds broken and formed, calculated (isolated molecules, 298.15 K, bond dissociation enthalpies in kJ/mol, ±2 kJ/mol):

CN(C)COB(O)O + methane, C -> CCOB(O)O + dimethylamine, CNC; broken C-N in CN(C)COB(O)O 345.9, C-H in methane, C 438.0; formed C-C in CCOB(O)O 371.3, N-H in dimethylamine, CNC 392.6; ΔH 783.9 - 763.9 = 20.0 kJ/mol

C=C(C(=O)O)C1CC1 + hydrogen peroxide, OO -> water, O + O=C(O)C(=CO)C1CC1; broken H-C in C=C(C(=O)O)C1CC1 468.2, O-O in hydrogen peroxide, OO 209.5; formed H-O in water, O 496.4, C-O in O=C(O)C(=CO)C1CC1 494.0; ΔH 677.7 - 990.4 = -312.7 kJ/mol